Electron affinities of radicals (calculated, gas phase, 298.15 K, machine-learned potential, ±2 kJ/mol)

radical: anion | electron affinity (kJ/mol)
[CH2]S(=O)C(=CCCl)C1CC1: [CH2-]S(=O)C(=CCCl)C1CC1 | 191.8
[CH2]S(=O)C(=Cc1ccc(Cl)cc1)C1CC1: [CH2-]S(=O)C(=Cc1ccc(Cl)cc1)C1CC1 | 198.1